# Calculated conformers of CCO[C@H]1CCC[C@H]1/C=N\CN(C)c1cnno1 (isolated molecules, atoms numbered as in the SMILES, hydrogens last, ±0.4 kJ/mol)

{"conformer": "1", "shape": "C1-C2-O3-C4 177°; C2-O3-C4-C5 153°; C7-C8-C9-N10 -115°; C9-N10-C11-N12 -115°; N10-C11-N12-C13 -66°", "delta_e_kj_per_mol": 0.00}
{"conformer": "2", "shape": "C1-C2-O3-C4 178°; C2-O3-C4-C5 150°; C7-C8-C9-N10 -122°; C9-N10-C11-N12 -117°; N10-C11-N12-C13 -66°", "delta_e_kj_per_mol": 1.35}
{"conformer": "3", "shape": "C1-C2-O3-C4 -70°; C2-O3-C4-C5 108°; C7-C8-C9-N10 -91°; C9-N10-C11-N12 -124°; N10-C11-N12-C13 -68°", "delta_e_kj_per_mol": 9.51}
{"conformer": "4", "shape": "C1-C2-O3-C4 171°; C2-O3-C4-C5 165°; C7-C8-C9-N10 -116°; C9-N10-C11-N12 -178°; N10-C11-N12-C13 -69°", "delta_e_kj_per_mol": 10.19}
{"conformer": "5", "shape": "C1-C2-O3-C4 -176°; C2-O3-C4-C5 174°; C7-C8-C9-N10 -97°; C9-N10-C11-N12 177°; N10-C11-N12-C13 70°", "delta_e_kj_per_mol": 13.43}